Computed reaction enthalpies from bond strengths (isolated molecules, 298.15 K, bond dissociation enthalpies in kJ/mol, from a machine-learned potential, ±2 kJ/mol):

C#CC(=C)C=C + [H][H] -> C=C + C#CC=C; broken C-C in C#CC(=C)C=C 443, H-H in [H][H] 435; formed C-H in C=C 462, C-H in C#CC=C 423; ΔH 878 - 885 = -7 kJ/mol

C#CC(=C)C=CC(=C)C + CCl -> C#CC + C=C(C)C=CC(=C)Cl; broken C-C in C#CC(=C)C=CC(=C)C 526, C-Cl in CCl 350; formed C-C in C#CC 528, C-Cl in C=C(C)C=CC(=C)Cl 350; ΔH 876 - 878 = -2 kJ/mol